Geometry, calculated (isolated molecules, Å, at the energy minimum):

NCc1cc(F)c(COCOC(=O)[C@H]2CCCOCC2)c(F)n1, C15H20F2N2O4

43
NCc1cc(F)c(COCOC(=O)[C@H]2CCCOCC2)c(F)n1
N -4.1049 0.7568 -1.5052
C -3.1699 1.3445 -0.5563
C -2.5284 0.3547 0.3835
C -2.6363 0.4637 1.7598
C -2.0133 -0.5077 2.5305
F -2.0926 -0.4268 3.8575
C -1.3110 -1.5569 1.9700
C -0.5783 -2.5759 2.7967
O 0.6628 -2.0938 3.3000
C 1.6956 -2.1118 2.3848
O 1.4717 -1.0554 1.4408
C 2.2655 -1.0717 0.3497
O 3.1832 -1.8420 0.2242
C 1.8100 -0.0380 -0.6542
C 1.8351 1.3730 -0.0388
C 0.7939 2.3278 -0.6242
C 0.5459 2.1501 -2.1168
O 1.7361 1.9724 -2.8630
C 2.0460 0.6113 -3.1079
C 2.6516 -0.1219 -1.9235
C -1.3005 -1.5364 0.5758
F -0.6335 -2.5139 -0.0454
N -1.8561 -0.6530 -0.2053
H -3.6354 0.0232 -2.0213
H -4.8704 0.3171 -1.0104
H -2.3804 1.8380 -1.1254
H -3.6840 2.1131 0.0192
H -3.1777 1.2712 2.2285
H -1.1670 -2.8235 3.6755
H -0.4160 -3.4809 2.2093
H 1.7510 -3.0554 1.8379
H 2.6186 -1.9261 2.9260
H 0.7713 -0.3071 -0.8778
H 1.6797 1.3121 1.0372
H 2.8334 1.7827 -0.1966
H -0.1627 2.1885 -0.1120
H 1.1110 3.3522 -0.4261
H -0.1194 1.2966 -2.2890
H 0.0497 3.0362 -2.5144
H 2.7537 0.6105 -3.9355
H 1.1394 0.0914 -3.4401
H 3.6444 0.2780 -1.7106
H 2.7882 -1.1669 -2.2071

Rotational constants (GHz): 0.308, 0.236, 0.160

NCc1cc(F)c(F)c(Cl)c1S(N)(=O)=O, C7H7ClF2N2O2S

22
NCc1cc(F)c(F)c(Cl)c1S(N)(=O)=O
N 1.5833 1.7592 0.4084
C 0.5048 1.3052 1.3008
C -0.4722 0.4269 0.5495
C -1.7602 0.9297 0.3981
C -2.7047 0.2432 -0.3357
F -3.9366 0.7257 -0.4709
C -2.3744 -0.9375 -0.9679
F -3.2879 -1.5511 -1.7069
C -1.0896 -1.4633 -0.8448
Cl -0.7960 -2.8748 -1.7767
C -0.1373 -0.8095 -0.0462
S 1.5046 -1.5053 0.1977
N 2.4352 -0.7942 -0.9273
O 1.9568 -1.0420 1.4652
O 1.4688 -2.8958 -0.0849
H 2.3685 2.0761 0.9616
H 1.2677 2.5507 -0.1373
H 0.9538 0.7559 2.1192
H -0.0611 2.1396 1.7205
H -2.0398 1.8701 0.8507
H 2.3843 0.2185 -0.8133
H 2.2318 -1.1275 -1.8597

Rotational constants (GHz): 0.686, 0.437, 0.291

NCc1cc(N)ccc1NCc1cccnc1, C13H16N4

33
NCc1cc(N)ccc1NCc1cccnc1
N 2.4071 -1.1572 0.2868
C 1.8466 -0.7871 1.5941
C 0.3894 -1.1442 1.6684
C -0.0639 -2.0287 2.6357
C -1.4160 -2.3563 2.7587
N -1.8374 -3.3010 3.7131
C -2.3104 -1.7814 1.8664
C -1.8704 -0.9037 0.8777
C -0.5230 -0.5663 0.7639
N -0.0417 0.3545 -0.1739
C -0.9255 0.7748 -1.2433
C -0.1869 1.6836 -2.1816
C 0.2634 2.9351 -1.7684
C 0.9522 3.7310 -2.6692
C 1.1710 3.2463 -3.9555
N 0.7553 2.0501 -4.3723
C 0.0926 1.2976 -3.4884
H 2.3434 -2.1589 0.1585
H 3.3869 -0.9110 0.2391
H 2.3696 -1.2512 2.4353
H 1.9540 0.2956 1.6934
H 0.6541 -2.4725 3.3163
H -2.8062 -3.1964 3.9689
H -1.2644 -3.3059 4.5420
H -3.3633 -2.0257 1.9295
H -2.5970 -0.4840 0.1977
H 0.8747 0.0750 -0.5080
H -1.3379 -0.0745 -1.8047
H -1.7720 1.3116 -0.8084
H 0.0755 3.2680 -0.7562
H 1.3135 4.7100 -2.3899
H 1.7040 3.8450 -4.6829
H -0.2372 0.3276 -3.8427

Rotational constants (GHz): 1.173, 0.207, 0.189